# Geometry (calculated, gas phase, Å, at the energy minimum)

## C=CC1OCCCO1, C6H10O2

18
C6H10O2
C 1.548 -0.052 -0.586
C -0.746 -0.122 -0.254
H 0.583 -1.253 2.479
H -1.314 2.142 -1.686
C -2.041 0.585 -0.480
H -2.893 0.124 0.002
C -2.170 1.686 -1.213
H 2.322 0.602 -0.981
H 1.529 -0.971 -1.185
H 1.912 0.539 1.441
H 2.665 -1.002 0.995
C 0.550 -1.116 1.401
H -0.741 -1.099 -0.770
O -0.625 -0.365 1.127
O 0.318 0.640 -0.748
H -3.137 2.148 -1.346
C 1.773 -0.384 0.878
H 0.468 -2.102 0.925

Rotational constants (GHz): 4.346, 1.608, 1.261

## C=C(C)[C@@H]1C(=O)OC[C@@H]1C, C8H12O2

22
C8H12O2
H -0.172 2.007 -0.741
C -1.566 -1.356 1.211
O 2.291 0.615 -0.952
H 0.883 -1.558 0.116
H -0.521 -0.889 -1.682
O 2.489 0.574 1.270
H -1.031 1.490 -2.195
H 1.336 0.828 -2.746
C 0.057 -0.093 -1.215
H -1.658 1.082 -0.595
H 0.491 1.204 2.351
H -1.197 -2.383 1.263
H -2.274 -1.203 2.022
C 1.866 0.281 0.293
C -0.342 0.522 2.273
C -0.428 -0.381 1.296
C 0.568 -0.508 0.178
H 1.786 -0.840 -2.321
H -1.108 0.570 3.034
C -0.751 1.196 -1.184
C 1.384 0.100 -1.940
H -2.102 -1.258 0.265

Rotational constants (GHz): 1.871, 1.254, 0.921

## O=S(=O)(c1nnno1)c1ncccc1[C@@H](O)c1nnc(S)[nH]1, C9H7N7O4S2

29
C9H7N7O4S2
C 0.937 -0.794 0.107
H -0.549 2.822 -5.070
N -3.193 -0.104 4.330
S -1.118 2.884 -3.861
H 0.354 -4.090 -0.425
H 3.329 -0.012 -1.528
C 0.253 -3.096 -0.016
C -0.067 -0.663 1.061
O -0.722 1.874 0.884
C 1.085 -2.069 -0.436
S -0.375 0.894 1.867
O 0.628 1.170 2.837
C 1.318 0.926 -1.639
C 1.841 0.335 -0.362
N 1.924 0.760 -2.780
N -3.076 0.725 2.313
H -0.440 1.959 -1.065
H 1.891 1.110 0.408
H -1.377 -3.608 1.306
N -3.868 0.308 3.366
C 0.154 1.940 -3.134
O -1.818 0.015 3.968
C -1.880 0.507 2.749
H 1.859 -2.237 -1.170
N -0.873 -1.626 1.487
N 1.181 1.411 -3.750
C -0.713 -2.834 0.948
O 3.130 -0.170 -0.594
N 0.187 1.662 -1.800

Rotational constants (GHz): 0.384, 0.169, 0.142

## CC(C)(C)n1cnc(S[C@@H]2O[C@@H]([N+](=O)[O-])NC[C@@]2(O)S(C)(=O)=O)n1, C11H19N5O6S2

43
C11H19N5O6S2
N 3.235 -1.988 -0.616
S -0.983 -0.887 -1.558
H -0.440 2.625 1.684
H 3.217 -2.620 -1.411
H -5.078 2.051 2.520
C 0.739 -1.378 -1.354
C 3.105 -0.613 -1.072
H 0.948 1.196 -1.154
N -2.003 1.196 1.429
C 2.910 0.498 -4.339
C -4.312 1.847 1.774
C -1.148 0.208 -0.206
O 0.967 -1.643 0.026
H -3.487 -0.593 2.728
N -0.268 1.199 0.103
N -2.213 0.165 0.576
H 2.422 -2.060 1.327
S 2.097 -0.891 -3.621
H 3.121 0.193 -5.362
H -3.245 2.879 4.073
O 1.482 0.959 -1.947
H 3.050 0.052 -0.209
H 0.798 -2.308 -1.927
H 2.241 1.350 -4.307
O 0.826 -1.055 -4.261
N 1.947 -3.790 0.263
H -4.640 1.021 1.148
H -2.383 3.564 2.700
H 3.985 -0.339 -1.648
O 3.015 -2.000 -3.582
C -2.506 2.665 3.304
O 1.836 -4.350 1.337
H -4.188 2.732 1.150
H -2.228 -0.006 3.823
C -3.004 1.495 2.471
C -3.168 0.250 3.336
H -3.918 0.440 4.102
C 2.186 -2.285 0.291
O 1.837 -4.310 -0.838
C -0.839 1.788 1.141
H 3.835 0.697 -3.805
H -1.564 2.433 3.799
C 1.817 -0.386 -1.888

Rotational constants (GHz): 0.346, 0.131, 0.110